Electron affinities of radicals, computed (isolated molecules, 298.15 K, machine-learned potential, ±0.019 eV)

radical: anion; electron affinity (eV)
FC1CCN([S])C1: FC1CCN([S-])C1; 1.422
FC1CC[N]C1: FC1CC[N-]C1; 0.859